Geometry and vibrations, calculated (isolated molecules, Å, at the energy minimum)

C/N=C(\CC(C)C)[S@@](C)=O, C7H15NOS

25
C7H15NOS
C 1.224 0.238 -0.439
H -2.726 -0.201 0.231
H 1.360 -0.853 1.354
C -1.733 -0.452 -0.140
O 1.708 1.545 1.858
H -2.121 -1.282 2.445
C -0.723 -0.478 0.999
H 1.634 -1.102 -3.190
H 0.031 -0.389 -3.173
H -1.135 -2.501 1.639
H -0.680 0.507 1.469
H -1.466 0.279 -0.905
C 0.822 -0.785 -2.538
C 0.691 2.862 -0.207
H 0.971 3.845 0.162
H 0.691 -1.783 0.007
H -0.426 -1.481 2.895
N 1.310 0.294 -1.699
S 1.933 1.707 0.399
C -1.124 -1.494 2.060
C 0.691 -0.806 0.494
H -0.280 2.572 0.188
H -1.795 -1.431 -0.620
H 0.437 -1.648 -1.995
H 0.707 2.834 -1.293

Frequencies (harmonic, cm-1): 49, 65, 72, 101, 144, 174, 200, 228, 241, 259, 278, 292, 343, 349, 378, 405, 418, 459, 608, 687, 716, 835, 885, 936, 948, 952, 971, 979, 994, 1094, 1105, 1122, 1144, 1155, 1197, 1199, 1261, 1318, 1320, 1370, 1384, 1408, 1423, 1436, 1459, 1469, 1470, 1493, 1497, 1500, 1509, 1512, 1517, 1722, 3023, 3027, 3034, 3045, 3047, 3055, 3095, 3100, 3104, 3110, 3113, 3118, 3121, 3154, 3167
Zero-point energy: 134.9 kcal/mol
Entropy at 298.15 K (vibrations below 60 cm^-1 counted as 60): 469.3 J/(mol K)
Rotational constants (GHz): 1.271, 0.937, 0.681

C/N=C(/CC(C)C)c1ccc(Cl)cc1, C12H16ClN

30
C12H16ClN
C 2.059 0.277 2.475
C 1.362 2.353 1.450
H 0.864 -1.436 2.018
Cl 3.559 2.454 3.014
H 1.268 -1.851 -3.459
C -0.611 -1.496 -0.576
H -1.520 -1.987 -0.929
C -0.585 -0.011 -2.610
H -0.019 -2.235 -0.027
H -1.489 -0.485 -2.998
H 1.517 3.410 1.294
C -1.020 -0.397 0.367
C -2.706 0.888 1.430
H -3.563 0.499 1.976
H -0.895 0.858 -2.029
C 0.101 0.323 1.048
C 0.668 -2.182 -2.612
H -0.195 -2.724 -3.004
H 1.265 -2.880 -2.025
H 2.746 -0.261 3.111
H -3.055 1.750 0.860
C 0.298 1.690 0.851
H -1.948 1.221 2.142
H 0.004 0.340 -3.457
H 1.100 -0.489 -1.382
C 0.212 -0.998 -1.769
N -2.261 -0.139 0.505
C 0.998 -0.374 1.857
H -0.385 2.243 0.220
C 2.233 1.637 2.261

Frequencies (harmonic, cm-1): 30, 44, 52, 75, 112, 133, 170, 205, 219, 238, 268, 283, 310, 317, 368, 397, 413, 420, 430, 505, 570, 614, 646, 677, 752, 775, 838, 845, 856, 893, 933, 965, 968, 978, 984, 1006, 1036, 1082, 1114, 1120, 1123, 1144, 1158, 1178, 1197, 1202, 1249, 1293, 1303, 1320, 1330, 1374, 1383, 1408, 1423, 1424, 1439, 1473, 1491, 1493, 1499, 1510, 1511, 1513, 1528, 1611, 1641, 1703, 3020, 3022, 3022, 3027, 3030, 3092, 3094, 3100, 3106, 3109, 3111, 3112, 3185, 3185, 3212, 3213
Zero-point energy: 159.0 kcal/mol
Entropy at 298.15 K (vibrations below 60 cm^-1 counted as 60): 510.0 J/(mol K)
Rotational constants (GHz): 0.939, 0.325, 0.280

C/N=C(\CC(C)C)c1ccc(Cl)cc1, C12H16ClN

30
C12H16ClN
C -2.852 0.296 -1.351
C 1.179 -1.559 0.680
C 1.786 -2.293 1.693
H -2.580 1.353 -1.385
C -0.175 2.548 -0.346
C 1.034 -2.678 2.791
C 0.029 0.245 -1.355
H 2.830 -2.565 1.631
H -0.879 -2.648 3.756
C -0.172 -1.214 0.747
H -1.949 -1.348 1.921
H -2.674 -0.133 -2.339
H 2.342 2.823 -1.391
C -0.312 -2.341 2.889
H -3.915 0.225 -1.139
C 0.788 1.446 -0.773
H 1.334 1.111 0.112
H 2.513 1.202 -2.070
H 0.364 3.371 0.123
H -0.572 0.585 -2.198
C 1.792 1.971 -1.790
C -0.904 -1.615 1.869
H 0.745 -0.474 -1.758
H 1.780 -1.267 -0.169
H -0.915 2.181 0.365
Cl 1.781 -3.593 4.057
H 1.281 2.298 -2.698
N -2.126 -0.426 -0.319
C -0.848 -0.448 -0.340
H -0.703 2.947 -1.214

Frequencies (harmonic, cm-1): 29, 56, 58, 91, 95, 143, 155, 217, 238, 259, 266, 298, 320, 330, 361, 397, 416, 422, 487, 497, 510, 636, 642, 682, 732, 782, 831, 844, 862, 906, 935, 958, 967, 979, 995, 998, 1032, 1088, 1095, 1119, 1122, 1136, 1153, 1163, 1197, 1205, 1246, 1303, 1312, 1326, 1333, 1375, 1382, 1407, 1422, 1426, 1432, 1487, 1494, 1498, 1508, 1511, 1517, 1524, 1531, 1612, 1640, 1687, 3020, 3024, 3026, 3039, 3049, 3086, 3097, 3098, 3105, 3110, 3113, 3130, 3198, 3204, 3215, 3219
Zero-point energy: 159.3 kcal/mol
Entropy at 298.15 K (vibrations below 60 cm^-1 counted as 60): 507.4 J/(mol K)
Rotational constants (GHz): 1.113, 0.295, 0.252

C/N=C(/CC(F)(F)F)C(F)F, C5H6F5N

17
C5H6F5N
N -0.273 -1.265 -0.492
F -0.825 2.187 0.200
H -0.555 -0.534 -2.499
C 0.104 -0.009 1.502
C -0.644 -1.433 -1.887
H -0.135 1.412 -1.489
F 2.368 -0.581 1.168
F 1.841 1.490 0.926
H -0.013 -0.979 1.976
C -0.324 -0.126 0.062
F -2.040 0.960 -1.129
C 1.559 0.378 1.622
H -0.017 -2.215 -2.307
C -0.780 1.139 -0.654
F 1.888 0.610 2.896
H -0.477 0.738 2.037
H -1.678 -1.772 -1.931

Frequencies (harmonic, cm-1): 43, 50, 72, 109, 127, 221, 256, 269, 307, 340, 390, 464, 494, 539, 542, 620, 632, 772, 821, 874, 928, 1036, 1099, 1114, 1125, 1152, 1185, 1192, 1266, 1291, 1329, 1376, 1394, 1406, 1446, 1473, 1485, 1523, 1726, 3037, 3096, 3104, 3114, 3140, 3169
Zero-point energy: 73.1 kcal/mol
Entropy at 298.15 K (vibrations below 60 cm^-1 counted as 60): 437.7 J/(mol K)
Rotational constants (GHz): 1.714, 0.753, 0.596